## Calculated vibrations (gas phase, harmonic)

### CNCN(c1ccncn1)[C@H]1CN[C@H]2CNCCC[C@H]2[C@H]1[N+](=O)[O-], C15H25N7O2

Frequencies (harmonic, cm-1): 30, 34, 45, 53, 57, 61, 92, 130, 136, 144, 155, 174, 192, 213, 219, 249, 258, 267, 274, 310, 340, 346, 367, 388, 392, 418, 432, 457, 500, 520, 530, 554, 582, 598, 616, 647, 691, 724, 729, 765, 774, 790, 798, 817, 841, 847, 863, 877, 912, 922, 936, 957, 960, 981, 1001, 1012, 1018, 1020, 1037, 1043, 1073, 1081, 1104, 1110, 1113, 1135, 1144, 1151, 1174, 1182, 1190, 1197, 1206, 1222, 1223, 1228, 1246, 1264, 1273, 1284, 1310, 1320, 1327, 1332, 1339, 1343, 1348, 1370, 1373, 1381, 1385, 1386, 1396, 1402, 1405, 1417, 1431, 1434, 1437, 1451, 1464, 1485, 1486, 1493, 1495, 1504, 1505, 1508, 1513, 1513, 1515, 1529, 1537, 1595, 1601, 1636, 2935, 2945, 2975, 2980, 2982, 3028, 3030, 3034, 3047, 3059, 3074, 3074, 3078, 3085, 3091, 3093, 3109, 3133, 3134, 3177, 3180, 3252, 3535, 3535, 3564
Zero-point energy: 1111 kJ/mol
Entropy at 298.15 K (vibrations below 60 cm^-1 counted as 60): 643.1 J/(mol K)
Rotational constants (GHz): 0.396, 0.157, 0.141

### CNCN(c1ccncn1)[C@H]1CN[C@H]2CNCCC[C@H]2[C@@H]1[N+](=O)[O-], C15H25N7O2

Frequencies (harmonic, cm-1): 12, 33, 41, 44, 60, 66, 99, 115, 121, 133, 159, 178, 196, 217, 239, 250, 255, 282, 295, 317, 344, 352, 374, 400, 402, 422, 453, 478, 499, 517, 538, 557, 564, 596, 631, 656, 687, 707, 736, 746, 777, 784, 791, 797, 829, 842, 868, 900, 919, 930, 949, 951, 963, 982, 994, 1001, 1016, 1020, 1036, 1057, 1074, 1088, 1105, 1107, 1118, 1135, 1140, 1155, 1160, 1166, 1181, 1190, 1206, 1213, 1216, 1227, 1229, 1261, 1265, 1275, 1287, 1296, 1334, 1340, 1344, 1357, 1359, 1371, 1372, 1376, 1383, 1389, 1395, 1401, 1402, 1409, 1412, 1426, 1435, 1456, 1467, 1481, 1483, 1485, 1489, 1495, 1501, 1504, 1507, 1509, 1509, 1531, 1544, 1590, 1604, 1637, 2939, 2957, 2996, 3016, 3031, 3032, 3044, 3054, 3067, 3076, 3078, 3079, 3083, 3086, 3095, 3129, 3130, 3142, 3149, 3174, 3178, 3226, 3497, 3543, 3564
Zero-point energy: 1112 kJ/mol
Entropy at 298.15 K (vibrations below 60 cm^-1 counted as 60): 640.7 J/(mol K)
Rotational constants (GHz): 0.391, 0.157, 0.150

### CNCN(c1ccncn1)[C@H]1CN[C@@H]2CNCCC[C@H]2[C@H]1[N+](=O)[O-], C15H25N7O2

Frequencies (harmonic, cm-1): 23, 34, 43, 55, 63, 70, 74, 96, 119, 137, 150, 172, 204, 218, 228, 242, 249, 295, 308, 316, 344, 348, 352, 372, 392, 394, 405, 437, 498, 519, 554, 559, 568, 595, 624, 653, 692, 744, 759, 786, 791, 803, 822, 827, 835, 838, 870, 879, 907, 915, 926, 966, 980, 982, 1000, 1005, 1017, 1018, 1037, 1048, 1057, 1082, 1104, 1108, 1122, 1126, 1136, 1151, 1175, 1178, 1186, 1199, 1204, 1214, 1233, 1234, 1247, 1262, 1266, 1278, 1298, 1305, 1316, 1324, 1326, 1337, 1342, 1344, 1371, 1372, 1382, 1386, 1388, 1395, 1410, 1417, 1425, 1431, 1440, 1454, 1464, 1482, 1491, 1498, 1502, 1503, 1506, 1510, 1510, 1522, 1523, 1525, 1539, 1594, 1596, 1638, 2927, 2955, 2979, 2994, 3022, 3029, 3039, 3049, 3058, 3060, 3072, 3072, 3076, 3078, 3095, 3106, 3109, 3124, 3133, 3177, 3180, 3237, 3517, 3522, 3554
Zero-point energy: 1111 kJ/mol
Entropy at 298.15 K (vibrations below 60 cm^-1 counted as 60): 646.6 J/(mol K)
Rotational constants (GHz): 0.418, 0.152, 0.137

### N#Cc1ccc(-c2cc(CN)on2)cc1, C11H9N3O

Frequencies (harmonic, cm-1): 16, 38, 60, 92, 119, 166, 181, 244, 261, 300, 338, 404, 406, 460, 484, 549, 554, 558, 649, 655, 692, 737, 746, 791, 807, 851, 868, 879, 898, 967, 971, 977, 1000, 1020, 1040, 1083, 1113, 1133, 1159, 1195, 1203, 1225, 1306, 1317, 1336, 1371, 1396, 1421, 1469, 1487, 1501, 1567, 1608, 1646, 1664, 1671, 2280, 3068, 3118, 3198, 3205, 3214, 3219, 3277, 3507, 3593
Zero-point energy: 480 kJ/mol
Entropy at 298.15 K (vibrations below 60 cm^-1 counted as 60): 475.3 J/(mol K)
Rotational constants (GHz): 2.781, 0.230, 0.216

### CS(=O)(=O)c1ccc(C(=O)O)s1, C6H6O4S2

Frequencies (harmonic, cm-1): 37, 63, 82, 102, 166, 187, 218, 253, 304, 315, 392, 424, 458, 470, 523, 556, 585, 595, 656, 726, 764, 771, 780, 852, 939, 972, 979, 1036, 1087, 1110, 1182, 1198, 1243, 1340, 1355, 1389, 1393, 1459, 1462, 1478, 1568, 1803, 3060, 3166, 3178, 3228, 3240, 3779
Zero-point energy: 317 kJ/mol
Entropy at 298.15 K (vibrations below 60 cm^-1 counted as 60): 453.0 J/(mol K)
Rotational constants (GHz): 2.021, 0.396, 0.358

### CC(C)/C=C/[C@H]1C[C@H]1CCl, C9H15Cl

Frequencies (harmonic, cm-1): 21, 47, 86, 117, 130, 194, 231, 256, 276, 295, 342, 373, 412, 459, 526, 590, 740, 800, 813, 851, 859, 898, 910, 931, 964, 974, 988, 1004, 1046, 1067, 1114, 1132, 1137, 1147, 1178, 1209, 1222, 1255, 1285, 1294, 1328, 1347, 1382, 1400, 1403, 1418, 1429, 1487, 1494, 1497, 1501, 1509, 1516, 1720, 3026, 3029, 3036, 3092, 3098, 3104, 3114, 3118, 3120, 3136, 3147, 3151, 3155, 3178, 3237
Zero-point energy: 576 kJ/mol
Entropy at 298.15 K (vibrations below 60 cm^-1 counted as 60): 448.5 J/(mol K)
Rotational constants (GHz): 1.588, 0.586, 0.480